Deprotonation enthalpies of CC=CCCO (calculated, gas phase, 298.15 K, ±1.8 kJ/mol)

ion formed,atom,deprotonation enthalpy (kJ/mol)
CC=CCC[O-],O,1574